# Calculated enthalpies of homolysis of C=C(C)C(Cl)Cl (isolated molecules, 298.15 K, machine-learned potential, ±1.8 kJ/mol)

{"bond": "C-Cl", "radicals_formed": "C=C(C)[CH]Cl + [Cl]", "enthalpy_of_homolysis_kj_per_mol": 280.4}
{"bond": "C-H", "radicals_formed": "C=C(C)[C](Cl)Cl + [H]", "enthalpy_of_homolysis_kj_per_mol": 354.6}
{"bond": "C-H", "radicals_formed": "[CH2]C(=C)C(Cl)Cl + [H]", "enthalpy_of_homolysis_kj_per_mol": 378.6}
{"bond": "C-C", "radicals_formed": "C=[C]C + Cl[CH]Cl", "enthalpy_of_homolysis_kj_per_mol": 400.4}
{"bond": "C-C", "radicals_formed": "C=[C]C(Cl)Cl + [CH3]", "enthalpy_of_homolysis_kj_per_mol": 428.4}
{"bond": "C-H", "radicals_formed": "[CH]=C(C)C(Cl)Cl + [H]", "enthalpy_of_homolysis_kj_per_mol": 471.0}